## Computed geometry and vibrations (isolated molecules, Å, at the energy minimum)

### O=C(Nc1nc2nccc(Cc3cnn[nH]3)c2o1)n1ccnc1, C13H10N8O2

Harmonic vibrations (cm^-1): 26, 33, 47, 51, 63, 91, 105, 143, 148, 165, 191, 226, 266, 295, 310, 324, 356, 372, 504, 508, 546, 565, 573, 602, 607, 627, 650, 656, 687, 702, 709, 731, 756, 759, 782, 802, 820, 842, 851, 866, 869, 896, 904, 914, 928, 980, 981, 992, 1018, 1062, 1070, 1089, 1097, 1101, 1127, 1133, 1165, 1175, 1225, 1243, 1260, 1285, 1294, 1308, 1312, 1338, 1358, 1360, 1393, 1409, 1417, 1426, 1466, 1483, 1508, 1520, 1524, 1568, 1610, 1618, 1686, 1691, 1799, 3048, 3116, 3184, 3201, 3266, 3271, 3280, 3288, 3554, 3634
Zero-point energy: 151.2 kcal/mol
Entropy at 298.15 K (vibrations below 60 cm^-1 counted as 60): 572.8 J/(mol K)
Rotational constants (GHz): 0.422, 0.169, 0.126

33
O=C(Nc1nc2nccc(Cc3cnn[nH]3)c2o1)n1ccnc1
H 0.3410 1.4599 -0.9340
N 1.0162 1.5271 -1.6850
C -2.2550 2.0616 5.0878
C 1.1533 0.7755 -2.8039
C 0.1232 -1.6064 -1.0255
C -2.0273 1.0423 4.2201
H -0.8393 3.6507 2.7093
C 2.2690 1.3018 -3.4048
N 0.8308 -3.8548 -0.6131
H 1.2475 -2.9215 -3.8392
N -1.4063 1.6274 3.1205
C 0.9582 -2.8004 -2.8046
H -2.7330 2.0122 6.0495
C 0.2545 -0.3510 -3.2081
N -0.0249 -2.3430 1.1091
H -0.7880 -0.0310 -3.1527
N -0.8704 -0.3209 1.9923
C 0.4392 -1.5829 -2.3629
H 2.7418 1.0134 -4.3262
H -0.9044 -0.7798 2.8871
H -2.2938 0.0025 4.2606
N 2.7473 2.3209 -2.6415
C -0.4102 -1.1227 0.9743
N -1.7926 3.2616 4.5736
O -0.6008 1.7303 0.9930
C -1.2999 2.9735 3.4062
O -0.3859 -0.5830 -0.2657
C 0.3360 -2.6994 -0.1959
C -0.9243 1.0566 1.9377
H 0.4621 -0.5945 -4.2482
C 1.1234 -3.8738 -1.9198
H 1.5286 -4.8042 -2.2937
N 1.9837 2.4520 -1.5960

### O=C(Nc1nc[nH]n1)c1ccc[nH]1, C7H7N5O

Harmonic vibrations (cm^-1): 28, 48, 83, 92, 185, 205, 313, 343, 366, 503, 508, 520, 584, 625, 656, 668, 746, 758, 764, 769, 822, 869, 879, 886, 903, 978, 992, 1007, 1063, 1098, 1102, 1128, 1178, 1196, 1276, 1292, 1309, 1364, 1446, 1476, 1485, 1488, 1492, 1586, 1601, 1608, 1750, 3240, 3260, 3274, 3279, 3648, 3652, 3686
Zero-point energy: 94.5 kcal/mol
Entropy at 298.15 K (vibrations below 60 cm^-1 counted as 60): 430.8 J/(mol K)
Rotational constants (GHz): 3.028, 0.384, 0.341

20
O=C(Nc1nc[nH]n1)c1ccc[nH]1
O 0.6856 -1.3025 -1.1755
C 0.3797 -0.3239 -0.5226
C 1.0244 0.9764 -0.7446
N -2.2125 -3.2355 1.2014
C 2.4794 2.3029 -1.7916
N -0.5725 -0.3225 0.4659
C -2.7459 -2.3769 2.0766
H -0.7539 0.5362 0.9551
H -2.3994 -4.2116 1.0676
H 1.9993 4.1212 -0.6689
C 0.9050 2.2361 -0.1868
N -1.2844 -2.6189 0.4216
N 1.9831 1.0410 -1.7132
H 3.2485 2.5591 -2.4974
H 2.2424 0.2368 -2.2583
H 0.2365 2.5284 0.6054
C -1.3308 -1.3912 0.9030
C 1.8283 3.0755 -0.8524
N -2.2117 -1.1827 1.9218
H -3.5012 -2.6480 2.7928

### O=C(Nc1nc[nH]n1)c1ccccc1, C9H8N4O

Harmonic vibrations (cm^-1): 31, 45, 65, 92, 169, 208, 291, 342, 376, 410, 416, 494, 523, 545, 625, 669, 669, 700, 717, 761, 792, 812, 864, 870, 910, 948, 990, 996, 1005, 1013, 1018, 1049, 1098, 1101, 1133, 1175, 1188, 1201, 1258, 1294, 1328, 1350, 1354, 1471, 1484, 1492, 1531, 1589, 1602, 1631, 1652, 1768, 3178, 3187, 3198, 3207, 3214, 3274, 3649, 3686
Zero-point energy: 105.4 kcal/mol
Entropy at 298.15 K (vibrations below 60 cm^-1 counted as 60): 443.2 J/(mol K)
Rotational constants (GHz): 2.429, 0.326, 0.292

22
O=C(Nc1nc[nH]n1)c1ccccc1
H 0.9433 -1.4521 1.1214
H 1.8740 1.7978 -1.5000
C 1.6355 -0.9415 0.4654
O -0.3346 1.9810 -0.3250
C 1.2539 0.2166 -0.2115
H -5.0094 1.7321 0.6859
N -4.3190 1.0099 0.6012
C -4.4708 -0.3188 0.5987
N -3.0110 1.3485 0.4491
C 2.1838 0.8906 -1.0017
C -2.4531 0.1562 0.3615
H -5.4213 -0.8110 0.7032
H -0.8774 -1.0764 0.2005
H 4.1889 0.9197 -1.7543
N -3.3015 -0.9069 0.4484
C 2.9321 -1.4281 0.3400
C 3.8500 -0.7634 -0.4645
N -1.1012 -0.0972 0.2178
H 3.2251 -2.3196 0.8757
C 3.4747 0.3982 -1.1334
H 4.8566 -1.1445 -0.5626
C -0.1185 0.8089 -0.1158